## Computed proton affinities of CC(CO)CC(F)(F)F (gas phase, 298.15 K, machine-learned potential, ±0.02 eV)

ion formed,atom,proton affinity (eV)
CC(C[OH2+])CC(F)(F)F,O,8.207